Calculated bond dissociation enthalpies (isolated molecules, 298.15 K, machine-learned potential, ±0.5 kcal/mol)

**CC(=O)OCN**

{"bond": "C-O", "radicals_formed": "CC([O])=O + [CH2]N", "bond_dissociation_enthalpy_kcal_per_mol": 86.6}
{"bond": "C-N", "radicals_formed": "[CH2]OC(C)=O + amino radical ([NH2])", "bond_dissociation_enthalpy_kcal_per_mol": 90.4}
{"bond": "C-C", "radicals_formed": "methyl radical ([CH3]) + NCO[C]=O", "bond_dissociation_enthalpy_kcal_per_mol": 92.9}
{"bond": "C-H", "radicals_formed": "CC(=O)O[CH]N + hydrogen atom ([H])", "bond_dissociation_enthalpy_kcal_per_mol": 96.4}
{"bond": "C-H", "radicals_formed": "[CH2]C(=O)OCN + hydrogen atom ([H])", "bond_dissociation_enthalpy_kcal_per_mol": 98.5}
{"bond": "C-O", "radicals_formed": "acetyl radical (C[C]=O) + NC[O]", "bond_dissociation_enthalpy_kcal_per_mol": 99.0}
{"bond": "N-H", "radicals_formed": "CC(=O)OC[NH] + hydrogen atom ([H])", "bond_dissociation_enthalpy_kcal_per_mol": 103.4}

**CC(=O)OCOC(F)(F)F**

{"bond": "C-O", "radicals_formed": "CC([O])=O + [CH2]OC(F)(F)F", "bond_dissociation_enthalpy_kcal_per_mol": 90.4}
{"bond": "C-C", "radicals_formed": "methyl radical ([CH3]) + O=[C]OCOC(F)(F)F", "bond_dissociation_enthalpy_kcal_per_mol": 95.5}
{"bond": "C-O", "radicals_formed": "acetyl radical (C[C]=O) + [O]COC(F)(F)F", "bond_dissociation_enthalpy_kcal_per_mol": 96.9}
{"bond": "C-H", "radicals_formed": "[CH2]C(=O)OCOC(F)(F)F + hydrogen atom ([H])", "bond_dissociation_enthalpy_kcal_per_mol": 98.7}
{"bond": "C-O", "radicals_formed": "[CH2]OC(C)=O + [O]C(F)(F)F", "bond_dissociation_enthalpy_kcal_per_mol": 99.0}
{"bond": "C-O", "radicals_formed": "CC(=O)OC[O] + F[C](F)F", "bond_dissociation_enthalpy_kcal_per_mol": 100.9}
{"bond": "C-H", "radicals_formed": "CC(=O)O[CH]OC(F)(F)F + hydrogen atom ([H])", "bond_dissociation_enthalpy_kcal_per_mol": 101.4}
{"bond": "C-F", "radicals_formed": "CC(=O)OCO[C](F)F + fluorine atom ([F])", "bond_dissociation_enthalpy_kcal_per_mol": 128.0}

**CC(=O)OCP(C)C**

{"bond": "C-P", "radicals_formed": "[CH2]OC(C)=O + C[P]C", "bond_dissociation_enthalpy_kcal_per_mol": 71.1}
{"bond": "C-P", "radicals_formed": "C[P]COC(C)=O + methyl radical ([CH3])", "bond_dissociation_enthalpy_kcal_per_mol": 75.8}
{"bond": "C-O", "radicals_formed": "CC([O])=O + [CH2]P(C)C", "bond_dissociation_enthalpy_kcal_per_mol": 82.1}
{"bond": "C-O", "radicals_formed": "acetyl radical (C[C]=O) + CP(C)C[O]", "bond_dissociation_enthalpy_kcal_per_mol": 92.2}
{"bond": "C-C", "radicals_formed": "methyl radical ([CH3]) + CP(C)CO[C]=O", "bond_dissociation_enthalpy_kcal_per_mol": 93.8}
{"bond": "C-H", "radicals_formed": "CC(=O)O[CH]P(C)C + hydrogen atom ([H])", "bond_dissociation_enthalpy_kcal_per_mol": 95.1}
{"bond": "C-H", "radicals_formed": "[CH2]P(C)COC(C)=O + hydrogen atom ([H])", "bond_dissociation_enthalpy_kcal_per_mol": 97.7}
{"bond": "C-H", "radicals_formed": "[CH2]C(=O)OCP(C)C + hydrogen atom ([H])", "bond_dissociation_enthalpy_kcal_per_mol": 98.4}

**CC(=O)OCS**

{"bond": "C-S", "radicals_formed": "[CH2]OC(C)=O + sulfanyl radical ([SH])", "bond_dissociation_enthalpy_kcal_per_mol": 74.6}
{"bond": "C-O", "radicals_formed": "CC([O])=O + [CH2]S", "bond_dissociation_enthalpy_kcal_per_mol": 82.8}
{"bond": "S-H", "radicals_formed": "CC(=O)OC[S] + hydrogen atom ([H])", "bond_dissociation_enthalpy_kcal_per_mol": 87.9}
{"bond": "C-C", "radicals_formed": "methyl radical ([CH3]) + O=[C]OCS", "bond_dissociation_enthalpy_kcal_per_mol": 95.3}
{"bond": "C-H", "radicals_formed": "CC(=O)O[CH]S + hydrogen atom ([H])", "bond_dissociation_enthalpy_kcal_per_mol": 96.9}
{"bond": "C-H", "radicals_formed": "[CH2]C(=O)OCS + hydrogen atom ([H])", "bond_dissociation_enthalpy_kcal_per_mol": 98.5}
{"bond": "C-O", "radicals_formed": "acetyl radical (C[C]=O) + [O]CS", "bond_dissociation_enthalpy_kcal_per_mol": 99.4}

**CC(=O)OC[SiH3]**

{"bond": "C-Si", "radicals_formed": "[CH2]OC(C)=O + [SiH3]", "bond_dissociation_enthalpy_kcal_per_mol": 81.4}
{"bond": "C-O", "radicals_formed": "CC([O])=O + [CH2][SiH3]", "bond_dissociation_enthalpy_kcal_per_mol": 81.9}
{"bond": "C-H", "radicals_formed": "CC(=O)O[CH][SiH3] + hydrogen atom ([H])", "bond_dissociation_enthalpy_kcal_per_mol": 92.1}
{"bond": "Si-H", "radicals_formed": "CC(=O)OC[SiH2] + hydrogen atom ([H])", "bond_dissociation_enthalpy_kcal_per_mol": 92.3}
{"bond": "C-O", "radicals_formed": "acetyl radical (C[C]=O) + [O]C[SiH3]", "bond_dissociation_enthalpy_kcal_per_mol": 92.5}
{"bond": "C-C", "radicals_formed": "methyl radical ([CH3]) + O=[C]OC[SiH3]", "bond_dissociation_enthalpy_kcal_per_mol": 94.4}
{"bond": "C-H", "radicals_formed": "[CH2]C(=O)OC[SiH3] + hydrogen atom ([H])", "bond_dissociation_enthalpy_kcal_per_mol": 98.3}

**CC(=O)OC[Si](C)(C)C**

{"bond": "C-O", "radicals_formed": "CC([O])=O + [CH2][Si](C)(C)C", "bond_dissociation_enthalpy_kcal_per_mol": 83.1}
{"bond": "C-Si", "radicals_formed": "[CH2]OC(C)=O + C[Si](C)C", "bond_dissociation_enthalpy_kcal_per_mol": 86.9}
{"bond": "C-O", "radicals_formed": "acetyl radical (C[C]=O) + C[Si](C)(C)C[O]", "bond_dissociation_enthalpy_kcal_per_mol": 90.7}
{"bond": "C-Si", "radicals_formed": "CC(=O)OC[Si](C)C + methyl radical ([CH3])", "bond_dissociation_enthalpy_kcal_per_mol": 93.0}
{"bond": "C-H", "radicals_formed": "CC(=O)O[CH][Si](C)(C)C + hydrogen atom ([H])", "bond_dissociation_enthalpy_kcal_per_mol": 93.5}
{"bond": "C-C", "radicals_formed": "methyl radical ([CH3]) + C[Si](C)(C)CO[C]=O", "bond_dissociation_enthalpy_kcal_per_mol": 93.7}
{"bond": "C-H", "radicals_formed": "[CH2]C(=O)OC[Si](C)(C)C + hydrogen atom ([H])", "bond_dissociation_enthalpy_kcal_per_mol": 98.6}
{"bond": "C-H", "radicals_formed": "[CH2][Si](C)(C)COC(C)=O + hydrogen atom ([H])", "bond_dissociation_enthalpy_kcal_per_mol": 101.6}

**CC(=O)OCc1ccc(C#N)cc1**

{"bond": "C-O", "radicals_formed": "CC([O])=O + [CH2]c1ccc(C#N)cc1", "bond_dissociation_enthalpy_kcal_per_mol": 75.0}
{"bond": "C-H", "radicals_formed": "CC(=O)O[CH]c1ccc(C#N)cc1 + hydrogen atom ([H])", "bond_dissociation_enthalpy_kcal_per_mol": 84.9}
{"bond": "C-C", "radicals_formed": "methyl radical ([CH3]) + N#Cc1ccc(CO[C]=O)cc1", "bond_dissociation_enthalpy_kcal_per_mol": 94.9}
{"bond": "C-H", "radicals_formed": "[CH2]C(=O)OCc1ccc(C#N)cc1 + hydrogen atom ([H])", "bond_dissociation_enthalpy_kcal_per_mol": 98.6}
{"bond": "C-O", "radicals_formed": "acetyl radical (C[C]=O) + N#Cc1ccc(C[O])cc1", "bond_dissociation_enthalpy_kcal_per_mol": 99.8}
{"bond": "C-C", "radicals_formed": "[CH2]OC(C)=O + N#Cc1cc[c]cc1", "bond_dissociation_enthalpy_kcal_per_mol": 102.1}
{"bond": "C-H", "radicals_formed": "CC(=O)OCc1[c]cc(C#N)cc1 + hydrogen atom ([H])", "bond_dissociation_enthalpy_kcal_per_mol": 113.5}
{"bond": "C-H", "radicals_formed": "CC(=O)OCc1c[c]c(C#N)cc1 + hydrogen atom ([H])", "bond_dissociation_enthalpy_kcal_per_mol": 114.5}
{"bond": "C-C", "radicals_formed": "CC(=O)OCc1cc[c]cc1 + [C]#N", "bond_dissociation_enthalpy_kcal_per_mol": 133.7}

**CC(=O)OCc1ccc(F)cc1**

{"bond": "C-O", "radicals_formed": "CC([O])=O + [CH2]c1ccc(F)cc1", "bond_dissociation_enthalpy_kcal_per_mol": 76.4}
{"bond": "C-H", "radicals_formed": "CC(=O)O[CH]c1ccc(F)cc1 + hydrogen atom ([H])", "bond_dissociation_enthalpy_kcal_per_mol": 86.8}
{"bond": "C-C", "radicals_formed": "methyl radical ([CH3]) + O=[C]OCc1ccc(F)cc1", "bond_dissociation_enthalpy_kcal_per_mol": 94.3}
{"bond": "C-H", "radicals_formed": "[CH2]C(=O)OCc1ccc(F)cc1 + hydrogen atom ([H])", "bond_dissociation_enthalpy_kcal_per_mol": 98.6}
{"bond": "C-O", "radicals_formed": "acetyl radical (C[C]=O) + [O]Cc1ccc(F)cc1", "bond_dissociation_enthalpy_kcal_per_mol": 100.3}
{"bond": "C-C", "radicals_formed": "[CH2]OC(C)=O + Fc1cc[c]cc1", "bond_dissociation_enthalpy_kcal_per_mol": 102.8}
{"bond": "C-H", "radicals_formed": "CC(=O)OCc1[c]cc(F)cc1 + hydrogen atom ([H])", "bond_dissociation_enthalpy_kcal_per_mol": 113.1}
{"bond": "C-H", "radicals_formed": "CC(=O)OCc1c[c]c(F)cc1 + hydrogen atom ([H])", "bond_dissociation_enthalpy_kcal_per_mol": 115.3}
{"bond": "C-F", "radicals_formed": "CC(=O)OCc1cc[c]cc1 + fluorine atom ([F])", "bond_dissociation_enthalpy_kcal_per_mol": 126.7}